Electron affinities of radicals (calculated, isolated molecules, 298.15 K, from a machine-learned potential, ±0.5 kcal/mol):

radical: anion, electron affinity (kcal/mol)
C=CCC#C[N]C(C)=O: C=CCC#C[N-]C(C)=O, 63.8
[CH2]C(=O)NC#CCC=C: C=CCC#CNC([CH2-])=O, 45.6
[O]C(=O)C=CC=O: O=CC=CC(=O)[O-], 92.1